Geometry (calculated, isolated molecules, Å, at the energy minimum)

40
C13H22BrNO3
C -0.791 1.629 -1.115
H 2.211 -2.024 -1.489
C -3.680 -1.494 0.085
H 2.101 2.931 1.583
C 1.216 -2.081 0.949
C 1.931 1.608 -0.224
O -4.618 -1.291 0.836
C 0.857 1.054 1.560
H -1.136 2.214 -0.253
C 2.758 -1.333 -0.854
N -3.322 -2.721 -0.353
H 3.101 -0.512 -1.480
H -1.140 -1.468 0.349
H -1.633 1.512 -1.790
Br -0.108 -0.819 -2.279
C 2.128 1.884 1.283
H 1.966 -2.805 1.269
H 0.583 -2.577 0.213
H 2.817 1.354 -0.799
C 1.917 -0.868 0.341
H -1.467 0.040 1.185
C -0.316 0.262 -0.616
H 0.609 -1.825 1.818
H 1.886 3.388 -1.449
H 3.640 -1.854 -0.479
H 0.860 0.381 2.416
O 0.211 2.325 -1.808
H -3.896 -3.506 -0.106
H -2.753 -0.415 -1.495
C 1.018 0.388 0.151
C -1.412 -0.428 0.200
H -2.620 -2.827 -1.063
H 3.027 1.430 1.690
H 2.639 -0.534 1.091
C -2.818 -0.338 -0.406
C 1.191 2.762 -0.893
H -0.023 1.692 1.620
H -4.192 0.611 0.504
H 0.706 3.388 -0.132
O -3.449 0.870 -0.062
SMILES: CC(C)[C@@]12CC[C@@H]1COC[C@]2(Br)C[C@H](O)C(N)=O

49
C18H27BrN2O
H -0.408 0.152 -2.558
O 2.268 -0.904 1.116
H 0.817 2.827 0.182
H 1.712 -2.776 0.664
H -0.463 -2.151 -0.485
C 1.024 2.223 -0.701
N -1.924 1.696 2.414
H 0.960 -1.680 -1.374
H -2.337 1.612 0.405
H 3.068 0.134 -3.405
H 4.255 0.627 -0.112
H 0.053 2.442 -2.648
H 1.176 0.720 1.816
H 1.361 -0.172 -3.182
C -0.206 2.127 -1.639
H -0.747 2.235 0.836
C 1.379 0.775 -0.337
H -2.725 -0.935 -0.876
H 0.541 -1.895 1.645
C -0.002 -0.005 -0.424
C -0.686 0.655 -1.636
H 1.854 2.715 -1.203
H -1.769 0.608 -1.569
H 3.756 2.049 -1.033
C -1.800 -0.873 1.080
C 1.920 0.477 1.056
C -1.857 -1.412 2.367
C 3.831 0.961 -1.055
H 2.661 -0.774 -1.170
C -2.730 -1.318 0.132
C -3.719 -2.824 1.759
C 2.486 0.283 -1.350
C 2.189 0.444 -2.841
H 4.541 0.703 -1.840
H -2.666 1.059 2.666
H -1.165 1.549 3.067
H -4.454 -3.576 2.004
C 0.395 -1.481 -0.467
C -1.473 1.469 1.064
Br -4.884 -2.889 -0.829
H -1.001 2.790 -1.302
H 2.834 1.022 1.279
C -3.660 -2.287 0.481
H 1.983 1.479 -3.114
H -1.133 -1.077 3.097
N -0.834 0.155 0.823
C 1.219 -1.813 0.793
C -2.807 -2.370 2.703
H -2.831 -2.774 3.705
SMILES: CC(C)[C@@]12CCC[C@@]1(N(CN)c1cccc(Br)c1)CCOC2

49
C18H27BrN2O
C -4.164 2.143 1.490
H 1.144 -2.593 -1.409
H 2.640 1.346 -2.448
H 0.872 0.165 2.535
C 1.656 -0.463 -1.685
C 2.696 -0.652 0.622
H 1.363 -3.312 1.930
H -1.500 2.594 -0.572
O 2.517 -2.028 0.899
H -3.365 3.855 0.486
H -0.683 0.851 2.177
H -0.701 -1.830 1.826
H -0.140 -2.468 0.288
H 0.328 2.728 1.126
C -2.047 0.734 0.307
H 2.846 -2.277 -1.627
C 1.019 1.896 1.252
H 2.680 1.839 -0.182
Br -5.240 -0.133 2.806
H -4.983 2.675 1.951
H 1.755 -2.160 -3.007
H 1.772 2.216 1.971
C -3.250 2.796 0.671
H -0.600 -1.576 -1.550
H 3.633 -0.575 0.070
C 1.402 -2.241 1.740
H -2.875 -0.994 1.300
H 0.725 -0.138 -2.156
H 1.086 1.940 -0.914
C -1.448 -0.980 -1.224
C 1.852 -1.960 -1.939
C -4.008 0.779 1.697
H -2.162 -1.662 -0.744
N -2.155 -0.325 -2.311
C 1.553 -0.036 -0.199
H 2.828 -0.103 1.563
H 1.565 -1.739 2.700
N -0.954 0.045 -0.313
C 2.785 0.268 -2.421
C -2.204 2.097 0.080
C 0.201 -0.333 0.556
C 0.293 0.641 1.748
H 2.832 -0.085 -3.452
H -1.504 0.204 -2.878
H -2.603 -1.010 -2.905
H 3.756 0.066 -1.969
C 1.649 1.498 -0.090
C -2.969 0.067 1.117
C 0.106 -1.773 1.088
SMILES: CC(C)[C@@]12CCC[C@]1(N(CN)c1cccc(Br)c1)CCOC2

48
C16H31N
H 3.243 2.313 1.750
H 1.165 -1.661 -3.040
H -2.458 -3.485 -0.564
C -0.130 2.572 2.416
H -0.451 -3.725 1.100
N 0.802 0.168 1.021
H -1.702 -3.124 2.182
H 2.279 1.254 2.783
C -0.054 1.802 -0.674
H 0.158 2.793 -1.080
C -0.877 -2.820 1.537
C 1.278 3.943 0.890
C 0.167 -2.720 -1.437
H -1.697 -0.944 0.923
C -0.292 -1.503 -0.589
H 2.073 3.941 0.142
H -3.041 -1.877 -0.993
H -0.226 1.642 2.978
H -1.868 -0.168 -1.306
H -0.091 0.129 1.492
H 0.364 4.302 0.417
H 0.944 0.598 -2.164
H -0.559 -3.531 -1.378
C 0.981 1.478 0.404
C -0.870 -0.477 -1.627
H 1.363 -1.809 0.726
C 0.237 -2.214 -2.875
H -0.042 3.381 3.143
C 1.102 2.556 1.510
H -3.421 -2.568 0.580
H 1.551 4.660 1.666
H 0.197 -3.016 -3.612
H -0.552 1.320 -2.689
C 0.959 -0.980 0.142
C -0.954 -1.267 -2.944
H 1.118 -3.119 -1.082
C -1.384 -1.880 0.444
H -1.875 -1.854 -2.976
H -0.117 -2.359 2.165
C -2.644 -2.482 -0.179
H 2.428 2.979 3.167
C -0.079 0.816 -1.843
H 1.960 1.444 -0.092
H 1.728 -0.737 -0.594
H -0.947 -0.615 -3.818
H -1.048 2.737 1.851
C 2.338 2.253 2.357
H -1.053 1.853 -0.227
SMILES: CC(C)[C@@]12CCC[C@@H]1CC[C@@H](C(C)(C)C)NC2

48
C16H31N
H -0.734 3.602 2.114
C 1.095 3.620 0.094
C -0.351 3.136 0.004
H -1.865 -0.779 0.304
H 3.345 -1.896 -1.212
H 2.284 -0.753 -2.024
H -0.079 1.705 2.224
H 1.207 0.982 1.305
H 1.219 -2.988 1.525
C 1.752 -2.949 0.579
H 1.509 -3.850 0.014
C 0.119 1.019 1.401
H -1.228 -0.233 2.528
C -0.430 1.589 0.084
H -1.495 1.345 0.003
C -0.261 -0.306 -1.513
H -0.394 3.189 -2.164
C -0.070 -1.493 -0.549
H -2.410 -2.599 1.613
H 1.130 4.707 0.012
C 1.434 -1.691 -0.228
H 0.368 -0.907 2.346
H -1.505 -2.430 -1.852
H 1.748 -0.837 0.378
C -1.403 -2.643 1.196
H 1.555 3.344 1.043
C 2.308 -1.698 -1.484
H -0.752 -2.988 1.999
H -0.944 4.684 -1.383
C -0.952 3.594 -1.324
H -0.706 -4.450 0.201
H 1.697 3.210 -0.718
H -2.305 -3.957 -0.304
H 0.199 -0.536 -2.476
H -1.333 -0.208 -1.705
H -0.005 -3.325 -1.769
H 1.996 -2.482 -2.177
H -1.989 3.261 -1.413
C -0.962 -1.260 0.696
C -0.417 -0.369 1.808
H -2.189 3.372 1.140
H -1.236 4.846 0.980
N 0.220 0.998 -1.090
H 1.221 0.969 -0.942
H 2.819 -2.982 0.799
C -0.712 -2.749 -1.171
C -1.322 -3.581 -0.024
C -1.172 3.767 1.131
SMILES: CC(C)[C@@]12CCC[C@H]1CC[C@@H](C(C)(C)C)NC2

48
C16H31N
C 1.938 -1.718 -2.974
H 2.599 -2.564 -2.790
H 0.761 1.379 1.366
C -1.970 1.702 1.692
H 2.972 -1.102 1.953
C 2.836 -0.618 0.985
H -1.780 1.025 -1.196
H -2.046 -1.480 -1.668
H 0.553 1.566 -1.507
C 1.229 -0.397 -0.989
H -0.744 1.348 3.454
C -0.001 -0.897 -1.777
N 0.181 1.409 0.541
H 0.758 -1.047 0.991
H -3.729 1.597 2.937
H 0.412 -3.015 -2.093
H -1.569 3.406 0.427
H 2.045 -1.463 -4.027
C 1.589 -1.183 0.298
H 3.317 -0.591 -1.674
H -0.142 -2.176 -3.523
C 0.990 1.085 -0.628
H 3.734 -0.812 0.398
C 2.311 -0.511 -2.082
H -0.325 2.828 2.570
H -2.947 3.621 1.516
C -1.148 2.190 2.887
C -2.427 2.907 0.876
H -0.938 -0.142 1.467
H -2.863 0.117 -0.172
C 1.782 -2.691 0.139
H 2.288 0.406 -2.678
H -2.877 0.060 2.792
H 2.781 0.455 1.158
C -1.813 0.252 -0.422
C -1.288 -1.069 -0.996
H -1.779 2.771 3.561
C -3.184 0.954 2.245
H 2.113 -3.112 1.089
H -3.881 0.652 1.465
C -1.096 0.747 0.833
H -1.164 -1.799 -0.189
H 0.863 -3.200 -0.139
C 0.475 -2.072 -2.631
H 2.545 -2.925 -0.604
H 1.947 1.583 -0.469
H -0.196 -0.088 -2.495
H -3.113 2.614 0.081
SMILES: CC(C)[C@@]12CCC[C@H]1CC[C@H](C(C)(C)C)NC2